Computed tautomers (isolated molecules, 298.15 K, ±1.9 kJ/mol):

tautomer A: tautomer B | ΔH (A to B) (kJ/mol) | ΔG (A to B) (kJ/mol)
N=C(O)CC=CCC(F)(F)F: NC(=O)CC=CCC(F)(F)F | -49 | -50
NC(O)=CC=CCC(F)(F)F: NC(=O)CC=CCC(F)(F)F | -77 | -77
COC(=O)COC(O)=C(O)S(C)(=O)=O: COC(=O)COC(=O)C(O)S(C)(=O)=O | -82 | -83
COC(O)=COC(O)C(=O)S(C)(=O)=O: COC(=O)COC(=O)C(O)S(C)(=O)=O | -188 | -189
COC(O)=COC(O)=C(O)S(C)(=O)=O: COC(=O)COC(=O)C(O)S(C)(=O)=O | -193 | -193
COC(O)=COC(=O)C(O)S(C)(=O)=O: COC(=O)COC(=O)C(O)S(C)(=O)=O | -113 | -114
N=C(O)c1cc(C=O)n[nH]1: NC(=O)c1cc(C=O)n[nH]1 | -54 | -57
N=C(O)c1cc(C=O)[nH]n1: NC(=O)c1cc(C=O)n[nH]1 | -50 | -54
N=C(O)C1=CC(C=O)N=N1: NC(=O)c1cc(C=O)n[nH]1 | -188 | -189
NC(=O)C1C=C(C=O)N=N1: NC(=O)c1cc(C=O)n[nH]1 | -134 | -135
C=C(O)NC(C)OC(C)=O: CC(=O)NC(C)OC(C)=O | -99 | -103
CC(=O)OC(C)N=C(C)O: CC(=O)NC(C)OC(C)=O | -43 | -47
C=C(O)OC(C)NC(C)=O: CC(=O)NC(C)OC(C)=O | -97 | -102
C=C(O)NC(C)OC(=C)O: CC(=O)NC(C)OC(C)=O | -206 | -212